Computed conformers (isolated molecules, atoms numbered as in the SMILES, hydrogens last, ±0.4 kJ/mol)

C=C[C@@H](OC/C=C/Cc1ccccc1)C1CCC1:

conformer: shape, energy above the lowest (kJ/mol)
- 1: C1-C2-C3-O4 -7°; C2-C3-O4-C5 -86°; C3-O4-C5-C6 -74°; O4-C5-C6-C7 117°; C6-C7-C8-C9 117°, 0.00
- 2: C1-C2-C3-O4 123°; C2-C3-O4-C5 -73°; C3-O4-C5-C6 -77°; O4-C5-C6-C7 -12°; C6-C7-C8-C9 -118°, 2.60
- 3: C1-C2-C3-O4 -10°; C2-C3-O4-C5 -81°; C3-O4-C5-C6 170°; O4-C5-C6-C7 -3°; C6-C7-C8-C9 0°, 2.95
- 4: C1-C2-C3-O4 -9°; C2-C3-O4-C5 -86°; C3-O4-C5-C6 -76°; O4-C5-C6-C7 120°; C6-C7-C8-C9 4°, 3.65
- 5: C1-C2-C3-O4 -12°; C2-C3-O4-C5 -81°; C3-O4-C5-C6 178°; O4-C5-C6-C7 -125°; C6-C7-C8-C9 118°, 5.51

C=C[C@@H](OC/C=C\Cc1ccccc1)C1CCC1:

- 1: C1-C2-C3-O4 130°; C2-C3-O4-C5 -77°; C3-O4-C5-C6 -78°; O4-C5-C6-C7 109°; C6-C7-C8-C9 -118°, 0.00
- 2: C1-C2-C3-O4 128°; C2-C3-O4-C5 -74°; C3-O4-C5-C6 -77°; O4-C5-C6-C7 114°; C6-C7-C8-C9 -121°, 2.74
- 3: C1-C2-C3-O4 -10°; C2-C3-O4-C5 -82°; C3-O4-C5-C6 175°; O4-C5-C6-C7 -142°; C6-C7-C8-C9 117°, 10.80
- 4: C1-C2-C3-O4 -12°; C2-C3-O4-C5 -80°; C3-O4-C5-C6 177°; O4-C5-C6-C7 -123°; C6-C7-C8-C9 -108°, 11.68
- 5: C1-C2-C3-O4 124°; C2-C3-O4-C5 -59°; C3-O4-C5-C6 108°; O4-C5-C6-C7 -129°; C6-C7-C8-C9 136°, 12.10

O=C(OCCCl)OCB(O)O:

- 1: O1-C2-O3-C4 -2°; C2-O3-C4-C5 -77°; O3-C4-C5-Cl6 -63°; O1-C2-O7-C8 -5°; C2-O7-C8-B9 73°; hydrogen bond O11-H···O1 1.89 Å, 0.00
- 2: O1-C2-O3-C4 -2°; C2-O3-C4-C5 -172°; O3-C4-C5-Cl6 69°; O1-C2-O7-C8 -6°; C2-O7-C8-B9 73°; hydrogen bond O11-H···O1 1.89 Å, 0.75
- 3: O1-C2-O3-C4 0°; C2-O3-C4-C5 81°; O3-C4-C5-Cl6 174°; O1-C2-O7-C8 -1°; C2-O7-C8-B9 77°, 3.13

NC[C@@H]1C[C@@H](Br)CCC1=O:

- 1: H11-N1-C2-C3 77°; N1-C2-C3-C4 60°, 0.00
- 2: H11-N1-C2-C3 -74°; N1-C2-C3-C4 -171°, 2.55
- 3: H11-N1-C2-C3 -60°; N1-C2-C3-C4 -173°, 4.76
- 4: H11-N1-C2-C3 -62°; N1-C2-C3-C4 61°, 7.10
- 5: H11-N1-C2-C3 173°; N1-C2-C3-C4 -59°, 7.19

NCc1cc(C(N)=O)ccn1:

- 1: H12-N1-C2-C3 -168°; N1-C2-C3-C4 16°; C4-C5-C6-N7 17°; C5-C6-N7-H17 173°, 0.00
- 2: H12-N1-C2-C3 77°; N1-C2-C3-C4 24°; C4-C5-C6-N7 -13°; C5-C6-N7-H17 -14°, 0.37
- 3: H12-N1-C2-C3 -54°; N1-C2-C3-C4 -128°; C4-C5-C6-N7 -19°; C5-C6-N7-H17 -19°, 1.63
- 4: H12-N1-C2-C3 -51°; N1-C2-C3-C4 -141°; C4-C5-C6-N7 160°; C5-C6-N7-H17 -19°, 1.87
- 5: H12-N1-C2-C3 -58°; N1-C2-C3-C4 178°; C4-C5-C6-N7 160°; C5-C6-N7-H17 -19°, 3.83

O=C(O)NBr:

- 1: O1-C2-O3-H6 0°; O1-C2-N4-Br5 -157°, 0.00
- 2: O1-C2-O3-H6 0°; O1-C2-N4-Br5 0°, 1.90
- 3: O1-C2-O3-H6 179°; O1-C2-N4-Br5 -153°, 12.49
- 4: O1-C2-O3-H6 163°; O1-C2-N4-Br5 11°, 24.55